**Bond dissociation enthalpies of NC=CC=O (computed, isolated molecules, 298.15 K, ±0.4 kcal/mol)**

| bond | radicals formed | bond dissociation enthalpy (kcal/mol) |
| --- | --- | --- |
| C-H | NC=[C]C=O + [H] (hydrogen atom) | 116.2 |
| C-N | [NH2] (amino radical) + [CH]=CC=O | 111.9 |
| C-H | N[C]=CC=O + [H] (hydrogen atom) | 109.0 |
| C-C | [CH]=CN + [CH]=O (formyl radical) | 107.2 |
| N-H | [NH]C=CC=O + [H] (hydrogen atom) | 95.9 |
| C-H | NC=C[C]=O + [H] (hydrogen atom) | 91.7 |